Reaction enthalpies from bond strengths, calculated (gas phase, 298.15 K, bond dissociation enthalpies in kcal/mol, ±0.5 kcal/mol)

CC(=S)OCC(=O)O + CCl -> C + O=C(O)COC(=S)CCl: ΔH 0.4 kcal/mol
  broken: H-C in CC(=S)OCC(=O)O 91.4, C-Cl in CCl 83.6
  formed: H-C in C 104.7, C-Cl in O=C(O)COC(=S)CCl 69.9

CC(=S)OCC(C)(C)C + OO -> CC(=S)OCO + CC(C)(C)O: ΔH -58.9 kcal/mol
  broken: C-C in CC(=S)OCC(C)(C)C 87.8, O-O in OO 50.1
  formed: C-O in CC(=S)OCO 100.7, C-O in CC(C)(C)O 96.1

CC(=S)OCC1CO1 + ClCl -> Cl + CC(=S)OCC1OC1Cl: ΔH -29.8 kcal/mol
  broken: H-C in CC(=S)OCC1CO1 103.8, Cl-Cl in ClCl 57.8
  formed: H-Cl in Cl 103.0, C-Cl in CC(=S)OCC1OC1Cl 88.4

CC(=S)OCCCO + Br -> OCCCOC(=S)CBr + [H][H]: ΔH 17.6 kcal/mol
  broken: C-H in CC(=S)OCCCO 93.8, Br-H in Br 87.2
  formed: C-Br in OCCCOC(=S)CBr 59.3, H-H in [H][H] 104.1

CC(=S)OCCCl + Br -> CC(=S)OCBr + CCl: ΔH 8.0 kcal/mol
  broken: C-C in CC(=S)OCCCl 87.3, Br-H in Br 87.2
  formed: C-Br in CC(=S)OCBr 67.4, C-H in CCl 99.1

CC(=S)OCCl + S -> S=C(CS)OCCl + [H][H]: ΔH 15.4 kcal/mol
  broken: C-H in CC(=S)OCCl 90.4, S-H in S 90.9
  formed: C-S in S=C(CS)OCCl 61.8, H-H in [H][H] 104.1